Vibrations, calculated (gas phase, harmonic)

**FC(F)c1ncnnc1C[C@@H]1C[C@H]2CCNC[C@H]2N1, C12H17F2N5**

Frequencies (harmonic, cm-1): 21, 38, 48, 57, 80, 95, 158, 177, 197, 217, 248, 296, 313, 336, 348, 376, 420, 436, 444, 488, 512, 566, 585, 636, 655, 670, 687, 706, 758, 787, 797, 819, 848, 873, 876, 902, 926, 927, 949, 971, 979, 980, 1029, 1038, 1057, 1073, 1073, 1087, 1100, 1117, 1145, 1150, 1156, 1178, 1185, 1203, 1235, 1242, 1262, 1276, 1294, 1298, 1323, 1328, 1346, 1348, 1355, 1368, 1375, 1382, 1389, 1397, 1402, 1410, 1426, 1461, 1466, 1479, 1485, 1491, 1496, 1498, 1499, 1578, 1596, 3000, 3012, 3025, 3035, 3039, 3052, 3057, 3064, 3072, 3090, 3093, 3100, 3118, 3125, 3212, 3518, 3519
Zero-point energy: 786 kJ/mol
Entropy at 298.15 K (vibrations below 60 cm^-1 counted as 60): 539.3 J/(mol K)
Rotational constants (GHz): 0.643, 0.224, 0.202

**FC(F)c1nncnc1Cl, C4H2ClF2N3**

Frequencies (harmonic, cm-1): 66, 98, 157, 177, 313, 341, 363, 465, 482, 585, 609, 684, 742, 818, 896, 981, 1049, 1117, 1119, 1170, 1186, 1254, 1340, 1390, 1423, 1447, 1554, 1578, 3131, 3219
Zero-point energy: 178 kJ/mol
Entropy at 298.15 K (vibrations below 60 cm^-1 counted as 60): 381.9 J/(mol K)
Rotational constants (GHz): 1.666, 1.092, 0.748